**Calculated conformers (gas phase, atoms numbered as in the SMILES, hydrogens last, ±0.4 kJ/mol)**

O=C(Nc1cnccn1)c1nccc2c[nH]nc12:

| conformer | shape | energy above the lowest (kJ/mol) |
| --- | --- | --- |
| 1 | O1-C2-N3-C4 0°; C2-N3-C4-C5 0°; O1-C2-C10-N11 -180° | 0.00 |
| 2 | O1-C2-N3-C4 0°; C2-N3-C4-C5 0°; O1-C2-C10-N11 0°; hydrogen bond N3-H···N17 1.95 Å | 8.05 |
| 3 | O1-C2-N3-C4 0°; C2-N3-C4-C5 -179°; O1-C2-C10-N11 179°; hydrogen bond N3-H···N11 2.05 Å | 27.63 |

O=C(O)[C@H]1O[C@@H]2NCN[C@@H]2S1:

| conformer | shape | energy above the lowest (kJ/mol) |
| --- | --- | --- |
| 1 | O1-C2-O3-H12 -3°; O1-C2-C4-O5 -29° | 0.00 |
| 2 | O1-C2-O3-H12 1°; O1-C2-C4-O5 143° | 4.28 |
| 3 | O1-C2-O3-H12 -3°; O1-C2-C4-O5 -20° | 5.05 |
| 4 | O1-C2-O3-H12 -3°; O1-C2-C4-O5 -16° | 6.74 |
| 5 | O1-C2-O3-H12 -2°; O1-C2-C4-O5 -8° | 9.87 |